# Enthalpies of homolysis (computed, isolated molecules, 298.15 K, ±0.02 eV)

## CC(=O)c1ccc(N(C)C)cc1

{"bond": "C-H", "radicals_formed": "CC(=O)c1[c]cc(N(C)C)cc1 + hydrogen atom, [H]", "enthalpy_of_homolysis_ev": 4.829}
{"bond": "C-H", "radicals_formed": "CC(=O)c1c[c]c(N(C)C)cc1 + hydrogen atom, [H]", "enthalpy_of_homolysis_ev": 4.820}
{"bond": "C-C", "radicals_formed": "acetyl radical, C[C]=O + CN(C)c1cc[c]cc1", "enthalpy_of_homolysis_ev": 4.372}
{"bond": "C-H", "radicals_formed": "[CH2]C(=O)c1ccc(N(C)C)cc1 + hydrogen atom, [H]", "enthalpy_of_homolysis_ev": 4.197}
{"bond": "C-N", "radicals_formed": "CC(=O)c1cc[c]cc1 + C[N]C", "enthalpy_of_homolysis_ev": 4.179}
{"bond": "C-H", "radicals_formed": "[CH2]N(C)c1ccc(C(C)=O)cc1 + hydrogen atom, [H]", "enthalpy_of_homolysis_ev": 3.909}
{"bond": "C-C", "radicals_formed": "methyl radical, [CH3] + CN(C)c1ccc([C]=O)cc1", "enthalpy_of_homolysis_ev": 3.649}
{"bond": "C-N", "radicals_formed": "C[N]c1ccc(C(C)=O)cc1 + methyl radical, [CH3]", "enthalpy_of_homolysis_ev": 3.077}

## CC(=O)c1ccc(ON=O)cc1

{"bond": "C-H", "radicals_formed": "CC(=O)c1c[c]c(ON=O)cc1 + hydrogen atom, [H]", "enthalpy_of_homolysis_ev": 4.933}
{"bond": "C-H", "radicals_formed": "CC(=O)c1[c]cc(ON=O)cc1 + hydrogen atom, [H]", "enthalpy_of_homolysis_ev": 4.858}
{"bond": "C-C", "radicals_formed": "acetyl radical, C[C]=O + O=NOc1cc[c]cc1", "enthalpy_of_homolysis_ev": 4.275}
{"bond": "C-H", "radicals_formed": "[CH2]C(=O)c1ccc(ON=O)cc1 + hydrogen atom, [H]", "enthalpy_of_homolysis_ev": 4.196}
{"bond": "C-C", "radicals_formed": "methyl radical, [CH3] + O=[C]c1ccc(ON=O)cc1", "enthalpy_of_homolysis_ev": 3.690}
{"bond": "C-O", "radicals_formed": "CC(=O)c1cc[c]cc1 + [O]N=O", "enthalpy_of_homolysis_ev": 3.174}
{"bond": "N-O", "radicals_formed": "CC(=O)c1ccc([O])cc1 + [N]=O", "enthalpy_of_homolysis_ev": 0.871}

## CC(=O)c1ccc(S(C)(=O)=O)cc1

{"bond": "C-H", "radicals_formed": "CC(=O)c1c[c]c(S(C)(=O)=O)cc1 + hydrogen atom, [H]", "enthalpy_of_homolysis_ev": 4.955}
{"bond": "C-H", "radicals_formed": "CC(=O)c1[c]cc(S(C)(=O)=O)cc1 + hydrogen atom, [H]", "enthalpy_of_homolysis_ev": 4.869}
{"bond": "C-H", "radicals_formed": "[CH2]S(=O)(=O)c1ccc(C(C)=O)cc1 + hydrogen atom, [H]", "enthalpy_of_homolysis_ev": 4.524}
{"bond": "C-C", "radicals_formed": "acetyl radical, C[C]=O + CS(=O)(=O)c1cc[c]cc1", "enthalpy_of_homolysis_ev": 4.209}
{"bond": "C-H", "radicals_formed": "[CH2]C(=O)c1ccc(S(C)(=O)=O)cc1 + hydrogen atom, [H]", "enthalpy_of_homolysis_ev": 4.185}
{"bond": "C-C", "radicals_formed": "methyl radical, [CH3] + CS(=O)(=O)c1ccc([C]=O)cc1", "enthalpy_of_homolysis_ev": 3.719}
{"bond": "C-S", "radicals_formed": "CC(=O)c1cc[c]cc1 + C[S](=O)=O", "enthalpy_of_homolysis_ev": 3.559}
{"bond": "C-S", "radicals_formed": "CC(=O)c1ccc([S](=O)=O)cc1 + methyl radical, [CH3]", "enthalpy_of_homolysis_ev": 3.118}

## CC(=O)c1ccc(S)cc1

{"bond": "C-H", "radicals_formed": "CC(=O)c1c[c]c(S)cc1 + hydrogen atom, [H]", "enthalpy_of_homolysis_ev": 4.893}
{"bond": "C-H", "radicals_formed": "CC(=O)c1[c]cc(S)cc1 + hydrogen atom, [H]", "enthalpy_of_homolysis_ev": 4.851}
{"bond": "C-C", "radicals_formed": "acetyl radical, C[C]=O + Sc1cc[c]cc1", "enthalpy_of_homolysis_ev": 4.293}
{"bond": "C-H", "radicals_formed": "[CH2]C(=O)c1ccc(S)cc1 + hydrogen atom, [H]", "enthalpy_of_homolysis_ev": 4.195}
{"bond": "C-S", "radicals_formed": "CC(=O)c1cc[c]cc1 + sulfanyl radical, [SH]", "enthalpy_of_homolysis_ev": 3.829}
{"bond": "C-C", "radicals_formed": "methyl radical, [CH3] + O=[C]c1ccc(S)cc1", "enthalpy_of_homolysis_ev": 3.686}
{"bond": "S-H", "radicals_formed": "CC(=O)c1ccc([S])cc1 + hydrogen atom, [H]", "enthalpy_of_homolysis_ev": 3.536}

## CC(C)(C)c1ccc(-c2ccccc2)cc1

{"bond": "C-C", "radicals_formed": "CC(C)(C)c1cc[c]cc1 + phenyl radical, [c]1ccccc1", "enthalpy_of_homolysis_ev": 5.134}
{"bond": "C-H", "radicals_formed": "CC(C)(C)c1ccc(-c2cc[c]cc2)cc1 + hydrogen atom, [H]", "enthalpy_of_homolysis_ev": 4.897}
{"bond": "C-H", "radicals_formed": "CC(C)(C)c1ccc(-c2c[c]ccc2)cc1 + hydrogen atom, [H]", "enthalpy_of_homolysis_ev": 4.878}
{"bond": "C-H", "radicals_formed": "CC(C)(C)c1ccc(-c2[c]cccc2)cc1 + hydrogen atom, [H]", "enthalpy_of_homolysis_ev": 4.875}
{"bond": "C-H", "radicals_formed": "CC(C)(C)c1c[c]c(-c2ccccc2)cc1 + hydrogen atom, [H]", "enthalpy_of_homolysis_ev": 4.864}
{"bond": "C-H", "radicals_formed": "CC(C)(C)c1[c]cc(-c2ccccc2)cc1 + hydrogen atom, [H]", "enthalpy_of_homolysis_ev": 4.825}
{"bond": "C-H", "radicals_formed": "[CH2]C(C)(C)c1ccc(-c2ccccc2)cc1 + hydrogen atom, [H]", "enthalpy_of_homolysis_ev": 4.434}
{"bond": "C-C", "radicals_formed": "tert-butyl radical, C[C](C)C + [c]1ccc(-c2ccccc2)cc1", "enthalpy_of_homolysis_ev": 4.279}
{"bond": "C-C", "radicals_formed": "methyl radical, [CH3] + C[C](C)c1ccc(-c2ccccc2)cc1", "enthalpy_of_homolysis_ev": 3.266}

## CC(C)(C)c1ccc(Br)cc1

{"bond": "C-H", "radicals_formed": "CC(C)(C)c1c[c]c(Br)cc1 + hydrogen atom, [H]", "enthalpy_of_homolysis_ev": 4.930}
{"bond": "C-H", "radicals_formed": "CC(C)(C)c1[c]cc(Br)cc1 + hydrogen atom, [H]", "enthalpy_of_homolysis_ev": 4.832}
{"bond": "C-H", "radicals_formed": "[CH2]C(C)(C)c1ccc(Br)cc1 + hydrogen atom, [H]", "enthalpy_of_homolysis_ev": 4.426}
{"bond": "C-C", "radicals_formed": "tert-butyl radical, C[C](C)C + Brc1cc[c]cc1", "enthalpy_of_homolysis_ev": 4.296}
{"bond": "C-Br", "radicals_formed": "CC(C)(C)c1cc[c]cc1 + bromine atom, [Br]", "enthalpy_of_homolysis_ev": 3.584}
{"bond": "C-C", "radicals_formed": "methyl radical, [CH3] + C[C](C)c1ccc(Br)cc1", "enthalpy_of_homolysis_ev": 3.284}

## CC(C)(C)c1ccc(C(F)(F)F)cc1

{"bond": "C-F", "radicals_formed": "CC(C)(C)c1ccc([C](F)F)cc1 + fluorine atom, [F]", "enthalpy_of_homolysis_ev": 5.189}
{"bond": "C-H", "radicals_formed": "CC(C)(C)c1c[c]c(C(F)(F)F)cc1 + hydrogen atom, [H]", "enthalpy_of_homolysis_ev": 4.934}
{"bond": "C-H", "radicals_formed": "CC(C)(C)c1[c]cc(C(F)(F)F)cc1 + hydrogen atom, [H]", "enthalpy_of_homolysis_ev": 4.852}
{"bond": "C-C", "radicals_formed": "CC(C)(C)c1cc[c]cc1 + F[C](F)F", "enthalpy_of_homolysis_ev": 4.829}
{"bond": "C-H", "radicals_formed": "[CH2]C(C)(C)c1ccc(C(F)(F)F)cc1 + hydrogen atom, [H]", "enthalpy_of_homolysis_ev": 4.428}
{"bond": "C-C", "radicals_formed": "tert-butyl radical, C[C](C)C + FC(F)(F)c1cc[c]cc1", "enthalpy_of_homolysis_ev": 4.297}
{"bond": "C-C", "radicals_formed": "methyl radical, [CH3] + C[C](C)c1ccc(C(F)(F)F)cc1", "enthalpy_of_homolysis_ev": 3.280}

## CC(C)(C)c1ccc(C(N)=O)cc1

{"bond": "C-H", "radicals_formed": "CC(C)(C)c1[c]cc(C(N)=O)cc1 + hydrogen atom, [H]", "enthalpy_of_homolysis_ev": 4.836}
{"bond": "C-H", "radicals_formed": "CC(C)(C)c1c[c]c(C(N)=O)cc1 + hydrogen atom, [H]", "enthalpy_of_homolysis_ev": 4.788}
{"bond": "N-H", "radicals_formed": "CC(C)(C)c1ccc(C([NH])=O)cc1 + hydrogen atom, [H]", "enthalpy_of_homolysis_ev": 4.777}
{"bond": "C-H", "radicals_formed": "[CH2]C(C)(C)c1ccc(C(N)=O)cc1 + hydrogen atom, [H]", "enthalpy_of_homolysis_ev": 4.425}
{"bond": "C-C", "radicals_formed": "CC(C)(C)c1cc[c]cc1 + N[C]=O", "enthalpy_of_homolysis_ev": 4.386}
{"bond": "C-C", "radicals_formed": "tert-butyl radical, C[C](C)C + NC(=O)c1cc[c]cc1", "enthalpy_of_homolysis_ev": 4.283}
{"bond": "C-N", "radicals_formed": "CC(C)(C)c1ccc([C]=O)cc1 + amino radical, [NH2]", "enthalpy_of_homolysis_ev": 4.233}
{"bond": "C-C", "radicals_formed": "methyl radical, [CH3] + C[C](C)c1ccc(C(N)=O)cc1", "enthalpy_of_homolysis_ev": 3.263}